## Enthalpies of isomers, calculated (isolated molecules, 298.15 K)

### C14H29N5O (±1.3 kJ/mol)

| isomer | enthalpy above the lowest of these (kJ/mol) |
| --- | --- |
| C[C@@H]1CC[C@@H](N(N)C(=O)N[C@@H]2CCCCCCN2)CN1 | 0.0 |
| C[C@@H]1CC[C@@H](N(N)C(=O)N[C@H]2CCCCCCN2)CN1 | 5.9 |
| C[C@@H]1CC[C@H](N(N)C(=O)N[C@@H]2CCCCCCN2)CN1 | 27.5 |
| C[C@@H]1CC[C@H](N(N)C(=O)N[C@H]2CCCCCCN2)CN1 | 29.3 |

### C13H20N6O2 (±1.3 kJ/mol)

| isomer | enthalpy above the lowest of these (kJ/mol) |
| --- | --- |
| Oc1nnnn1/C=N/[C@@]12CCNC[C@@]13CCOC[C@H]3CC2 | 0.0 |
| Oc1nnnn1/C=N/[C@@]12CCNC[C@]13CCOC[C@@H]3CC2 | 4.9 |
| Oc1nnnn1/C=N/[C@@]12CCNC[C@@]13CCOC[C@@H]3CC2 | 6.4 |
| Oc1nnnn1/C=N/[C@@]12CCNC[C@]13CCOC[C@H]3CC2 | 122.2 |

### C8H15NS2 (±0.9 kJ/mol)

| isomer | enthalpy above the lowest of these (kJ/mol) |
| --- | --- |
| CS[C@@H]1NC[C@@H]2CSCC[C@H]21 | 0.0 |
| CS[C@@H]1NC[C@H]2CSCC[C@H]21 | 4.0 |
| CS[C@@H]1NC[C@H]2CSCC[C@@H]21 | 4.1 |
| CS[C@@H]1NC[C@@H]2CSCC[C@@H]21 | 8.5 |

### C8H20N4 (±2 kJ/mol)

| isomer | enthalpy above the lowest of these (kJ/mol) |
| --- | --- |
| CC(C)(C)[C@@H]1CCN[C@H](NN)N1 | 0.0 |
| CN(C)N1CCN(N(C)C)CC1 | 206.6 |

### C8H7F3O (±0.9 kJ/mol)

| isomer | enthalpy above the lowest of these (kJ/mol) |
| --- | --- |
| O=C/C=C/C=C/C=C/C(F)(F)F | 0.0 |
| O=C/C=C/C=C\C=C\C(F)(F)F | 7.2 |
| O=C/C=C/C=C/C=C\C(F)(F)F | 10.8 |
| O=C/C=C/C=C\C=C/C(F)(F)F | 20.4 |

### C13H15Cl (±1 kJ/mol)

| isomer | enthalpy above the lowest of these (kJ/mol) |
| --- | --- |
| CC/C(=C/c1ccc(Cl)cc1)C1CC1 | 0.0 |
| CC/C(=C\c1ccc(Cl)cc1)C1CC1 | 0.4 |

### C14H25BN3O2P (±1.3 kJ/mol)

| isomer | enthalpy above the lowest of these (kJ/mol) |
| --- | --- |
| CCOB(O)CC(C)(C)C[P@@](C)[C@H]1Cc2ccnnc2N1 | 0.0 |
| CCOB(O)CC(C)(C)C[P@@](C)[C@@H]1Cc2ccnnc2N1 | 10.5 |

### C8H11F3 (±0.9 kJ/mol)

| isomer | enthalpy above the lowest of these (kJ/mol) |
| --- | --- |
| C=C(/C=C/C(F)(F)F)C(C)C | 0.0 |
| C=C(/C=C\C(F)(F)F)C(C)C | 20.7 |